Vibrations, calculated (gas phase, harmonic)

COc1cccc2ccc(C3CC3)cc12, C14H14O

Vibrational wavenumbers, cm⁻¹: 53, 79, 100, 132, 180, 186, 217, 248, 295, 312, 352, 390, 433, 461, 512, 534, 542, 582, 607, 683, 686, 732, 751, 792, 798, 830, 838, 850, 878, 884, 894, 939, 951, 971, 982, 1029, 1050, 1057, 1074, 1089, 1134, 1135, 1171, 1183, 1189, 1206, 1213, 1220, 1238, 1250, 1280, 1303, 1352, 1405, 1413, 1431, 1472, 1476, 1483, 1504, 1505, 1518, 1524, 1552, 1627, 1648, 1681, 3022, 3090, 3144, 3148, 3156, 3169, 3171, 3180, 3186, 3198, 3200, 3221, 3230, 3243
Zero-point energy: 637 kJ/mol
Entropy at 298.15 K (vibrations below 60 cm^-1 counted as 60): 461.6 J/(mol K)
Rotational constants (GHz): 1.148, 0.386, 0.296

COc1cccc2ccc(Cl)cc12, C11H9ClO

Vibrational wavenumbers, cm⁻¹: 83, 91, 152, 177, 200, 270, 280, 320, 346, 368, 427, 480, 510, 517, 577, 600, 647, 663, 731, 752, 790, 837, 859, 881, 882, 908, 973, 982, 1027, 1087, 1104, 1143, 1161, 1184, 1199, 1220, 1231, 1263, 1301, 1354, 1400, 1424, 1469, 1475, 1497, 1506, 1518, 1543, 1627, 1635, 1674, 3025, 3095, 3161, 3183, 3184, 3201, 3213, 3224, 3230
Zero-point energy: 448 kJ/mol
Entropy at 298.15 K (vibrations below 60 cm^-1 counted as 60): 425.2 J/(mol K)
Rotational constants (GHz): 1.166, 0.501, 0.351

COc1cccc2ccc(F)cc12, C11H9FO

Vibrational wavenumbers, cm⁻¹: 86, 107, 179, 182, 215, 281, 323, 341, 379, 432, 433, 502, 524, 530, 577, 607, 672, 718, 732, 752, 787, 838, 873, 881, 896, 937, 969, 979, 1028, 1088, 1124, 1149, 1181, 1184, 1215, 1225, 1245, 1274, 1299, 1362, 1407, 1425, 1473, 1482, 1506, 1508, 1519, 1558, 1634, 1649, 1683, 3024, 3093, 3159, 3184, 3187, 3201, 3217, 3224, 3233
Zero-point energy: 451 kJ/mol
Entropy at 298.15 K (vibrations below 60 cm^-1 counted as 60): 413.5 J/(mol K)
Rotational constants (GHz): 1.288, 0.656, 0.436

COc1cccc2ccc(NC(C)=O)cc12, C13H13NO2

Vibrational wavenumbers, cm⁻¹: 7, 26, 61, 86, 116, 135, 178, 200, 221, 281, 293, 317, 345, 372, 430, 482, 496, 523, 523, 545, 578, 607, 629, 636, 680, 733, 750, 786, 794, 850, 866, 883, 883, 904, 973, 998, 1000, 1022, 1031, 1057, 1088, 1134, 1167, 1184, 1190, 1216, 1232, 1249, 1267, 1298, 1310, 1358, 1406, 1410, 1430, 1466, 1479, 1483, 1493, 1500, 1505, 1519, 1546, 1580, 1633, 1650, 1682, 1758, 3024, 3058, 3093, 3145, 3146, 3159, 3181, 3183, 3190, 3200, 3222, 3256, 3640
Zero-point energy: 616 kJ/mol
Entropy at 298.15 K (vibrations below 60 cm^-1 counted as 60): 501.4 J/(mol K)
Rotational constants (GHz): 1.075, 0.293, 0.231

COc1cccc2ccc(SC)cc12, C12H12OS

Vibrational wavenumbers, cm⁻¹: 49, 88, 90, 124, 173, 196, 227, 246, 274, 306, 320, 354, 376, 424, 483, 512, 518, 578, 598, 644, 665, 731, 750, 753, 792, 833, 862, 879, 882, 889, 970, 975, 981, 991, 1028, 1086, 1106, 1143, 1170, 1183, 1198, 1222, 1237, 1271, 1303, 1349, 1359, 1412, 1424, 1468, 1475, 1477, 1494, 1498, 1505, 1518, 1539, 1623, 1639, 1671, 3023, 3045, 3092, 3135, 3148, 3156, 3173, 3181, 3190, 3199, 3222, 3232
Zero-point energy: 549 kJ/mol
Entropy at 298.15 K (vibrations below 60 cm^-1 counted as 60): 464.4 J/(mol K)
Rotational constants (GHz): 0.987, 0.440, 0.305

CS(=O)(=O)c1ccc2cccc(C(F)(F)F)c2c1, C12H9F3O2S

Vibrational wavenumbers, cm⁻¹: 26, 52, 65, 92, 106, 169, 179, 192, 217, 248, 293, 298, 328, 343, 354, 408, 434, 471, 475, 520, 524, 527, 544, 603, 607, 637, 662, 690, 748, 766, 777, 807, 856, 858, 870, 930, 945, 974, 977, 988, 1002, 1006, 1079, 1116, 1158, 1163, 1178, 1188, 1197, 1221, 1245, 1285, 1346, 1352, 1368, 1382, 1405, 1415, 1459, 1462, 1480, 1489, 1545, 1631, 1643, 1673, 3059, 3166, 3175, 3184, 3187, 3206, 3212, 3224, 3225
Zero-point energy: 501 kJ/mol
Entropy at 298.15 K (vibrations below 60 cm^-1 counted as 60): 518.6 J/(mol K)
Rotational constants (GHz): 0.627, 0.272, 0.206